Conformers (calculated, gas phase, atoms numbered as in the SMILES, hydrogens last, ±0.1 kcal/mol)

C[Si](C)(C)Cc1cc2ccccc2cn1:

conformer: shape | ΔE (kcal/mol)
- 1: C1-Si2-C5-C6 180°; Si2-C5-C6-C7 -93° | 0.00
- 2: C1-Si2-C5-C6 -54°; Si2-C5-C6-C7 -92° | 0.01
- 3: C1-Si2-C5-C6 -77°; Si2-C5-C6-C7 -110° | 0.20

C[Si](C)(C)Cc1ncnn1C#N:

- 1: C1-Si2-C5-C6 170°; Si2-C5-C6-N7 82° | 0.00
- 2: C1-Si2-C5-C6 -61°; Si2-C5-C6-N7 -1° | 1.68

C[Si](C)(C)N(C#Cc1cccc2ccccc12)[C@H]1CCCNC1:

- 1: C1-Si2-N5-C6 -67°; Si2-N5-C18-C19 139°; N5 on C18 equatorial | 0.00
- 2: C1-Si2-N5-C6 51°; Si2-N5-C18-C19 144°; N5 on C18 equatorial | 0.21
- 3: C1-Si2-N5-C6 -70°; Si2-N5-C18-C19 139°; N5 on C18 equatorial | 0.41
- 4: C1-Si2-N5-C6 -4°; Si2-N5-C18-C19 -33°; N5 on C18 equatorial | 2.46
- 5: C1-Si2-N5-C6 -111°; Si2-N5-C18-C19 -89°; N5 on C18 equatorial | 2.55

C[Si](C)(C)N(C(=O)[C@H]1CO1)c1cnnc(C(=O)CS)c1:

- 1: C1-Si2-N5-C6 -61°; Si2-N5-C6-O7 -2°; N5-C6-C8-C9 -92°; Si2-N5-C11-C12 -72°; N14-C15-C16-O17 174° | 0.00
- 2: C1-Si2-N5-C6 179°; Si2-N5-C6-O7 -1°; N5-C6-C8-C9 -92°; Si2-N5-C11-C12 -73°; N14-C15-C16-O17 -171° | 0.39
- 3: C1-Si2-N5-C6 179°; Si2-N5-C6-O7 -1°; N5-C6-C8-C9 -92°; Si2-N5-C11-C12 -73°; N14-C15-C16-O17 169° | 0.60
- 4: C1-Si2-N5-C6 179°; Si2-N5-C6-O7 -1°; N5-C6-C8-C9 -87°; Si2-N5-C11-C12 -74°; N14-C15-C16-O17 176° | 1.08
- 5: C1-Si2-N5-C6 -176°; Si2-N5-C6-O7 -2°; N5-C6-C8-C9 -163°; Si2-N5-C11-C12 70°; N14-C15-C16-O17 -176° | 1.64

C[Si](C)(C)N(C(=O)[C@H]1OC[C@H]2CCN[C@@H]2O1)c1nnon1:

- 1: C1-Si2-N5-C6 -177°; Si2-N5-C6-O7 -2°; N5-C6-C8-O9 -86°; Si2-N5-C17-N18 -108° | 0.00
- 2: C1-Si2-N5-C6 -66°; Si2-N5-C6-O7 -1°; N5-C6-C8-O9 -174°; Si2-N5-C17-N18 121° | 0.85
- 3: C1-Si2-N5-C6 179°; Si2-N5-C6-O7 -3°; N5-C6-C8-O9 -173°; Si2-N5-C17-N18 -62° | 1.34
- 4: C1-Si2-N5-C6 177°; Si2-N5-C6-O7 0°; N5-C6-C8-O9 -173°; Si2-N5-C17-N18 123° | 1.75
- 5: C1-Si2-N5-C6 -60°; Si2-N5-C6-O7 0°; N5-C6-C8-O9 51°; Si2-N5-C17-N18 -123° | 1.82

C[Si](C)(C)N(C(=O)[C@H]1OC[C@@H]2CCN[C@@H]2O1)c1nnon1:

- 1: C1-Si2-N5-C6 179°; Si2-N5-C6-O7 -1°; N5-C6-C8-O9 179°; Si2-N5-C17-N18 -63° | 0.00
- 2: C1-Si2-N5-C6 -176°; Si2-N5-C6-O7 -1°; N5-C6-C8-O9 51°; Si2-N5-C17-N18 -120° | 1.90
- 3: C1-Si2-N5-C6 60°; Si2-N5-C6-O7 0°; N5-C6-C8-O9 -169°; Si2-N5-C17-N18 121° | 2.45
- 4: C1-Si2-N5-C6 -176°; Si2-N5-C6-O7 0°; N5-C6-C8-O9 55°; Si2-N5-C17-N18 -122° | 2.76